**Conformers of c1ccc([C@H]2C[C@@H]3CCC[C@H]2C3)cc1, computed (isolated molecules, atoms numbered as in the SMILES, hydrogens last, ±0.004 eV)**

conformer	shape	energy above the lowest (eV)
1	C3-C4-C5-C6 137°; C6 on C7 axial; C5 on C11 axial	0.000
2	C3-C4-C5-C6 -75°	0.234
3	C3-C4-C5-C6 -166°	0.295